## Calculated reaction energies (gas phase, 298.15 K, ±0.7 kcal/mol)

reaction: reaction enthalpy (kcal/mol), Gibbs energy of reaction (kcal/mol), log10 K
COC(CCl)(NC(C)=O)OC + O ⇌ CC(=O)O + COC(N)(CCl)OC: 2.0, 0.7, -0.5
COc1cc(F)no1 + ClCl ⇌ COc1onc(F)c1Cl + Cl: -22.0, -21.9, 16.1
CCc1cnccc1CN + ClCl ⇌ CCc1cncc(Cl)c1CN + Cl: -29.3, -28.7, 21.1
COC(=O)C1CC(C(C)(C)C)C(=O)O1 + C ⇌ CC + COC(=O)C1CC(C(C)C)C(=O)O1: 4.6, 2.9, -2.1
BrC=CC1CC1 + O ⇌ OC(Br)CC1CC1: -13.1, -1.4, 1.0
C=COCC(=C)C#N + Cl ⇌ C=C(C#N)COCCCl: -10.5, 0.3, -0.2
O=C(O)Cc1nccc(Br)n1 + C ⇌ CC(=O)O + Cc1nccc(Br)n1: 0.1, -3.2, 2.3